**Reaction thermochemistry, computed (isolated molecules, 298.15 K, ±0.7 kcal/mol)**

reaction	ΔH (kcal/mol)
CCc1[nH]nc(OC(C)=O)c1Cl + Cl (hydrogen chloride) -> CCc1cc(OC(C)=O)n[nH]1 + ClCl (chlorine)	26.6
CC(=O)O (acetic acid) + CCc1cc(O)n[nH]1 -> CCc1cc(OC(C)=O)n[nH]1 + O (water)	3.9
CC (ethane) + CCc1cc(OC=O)n[nH]1 -> CCc1cc(OC(C)=O)n[nH]1 + C (methane)	-10.1
CCc1[nH]nc(OC(C)=O)c1[N+](=O)[O-] + O (water) -> CCc1cc(OC(C)=O)n[nH]1 + O[N+](=O)[O-] (nitric acid)	29.1
CC(=O)Oc1cc(CCCl)[nH]n1 + Cl (hydrogen chloride) -> CCc1cc(OC(C)=O)n[nH]1 + ClCl (chlorine)	29.1
CC(=O)Oc1cc(C(C)Cl)[nH]n1 + Cl (hydrogen chloride) -> CCc1cc(OC(C)=O)n[nH]1 + ClCl (chlorine)	29.8
CC (ethane) + CC(=O)Oc1cc(C)[nH]n1 -> CCc1cc(OC(C)=O)n[nH]1 + C (methane)	-2.3
CC(O)c1ccnnc1 -> C=Cc1ccnnc1 + O (water)	9.8
BrCC(Br)c1ccnnc1 -> C=Cc1ccnnc1 + BrBr (bromine)	25.0
CC(Br)c1ccnnc1 -> C=Cc1ccnnc1 + Br (hydrogen bromide)	15.5
C=Cc1cnnc([N+](=O)[O-])c1 + O (water) -> C=Cc1ccnnc1 + O[N+](=O)[O-] (nitric acid)	25.7
CC(Cl)c1ccnnc1 -> C=Cc1ccnnc1 + Cl (hydrogen chloride)	13.6
C=Cc1ccnnc1Cl + Cl (hydrogen chloride) -> C=Cc1ccnnc1 + ClCl (chlorine)	28.8
ClCCc1ccnnc1 -> C=Cc1ccnnc1 + Cl (hydrogen chloride)	12.7
C1=CCC(c2ccnnc2)CC1 -> C=Cc1ccnnc1 + C=CC=C (1,3-butadiene)	38.2
CN(C(=O)O)c1ccc(Cl)cc1[N+](=O)[O-] + O (water) -> CN(C(=O)O)c1ccc(Cl)cc1 + O[N+](=O)[O-] (nitric acid)	25.1
CNC(=O)N(C)c1ccc(Cl)cc1 + O (water) -> CN(C(=O)O)c1ccc(Cl)cc1 + CN (methylamine)	5.5
CN(C(=O)O)c1ccc(Cl)c([N+](=O)[O-])c1 + O (water) -> CN(C(=O)O)c1ccc(Cl)cc1 + O[N+](=O)[O-] (nitric acid)	23.5
CNc1ccc(Cl)cc1 + O=C(O)O -> CN(C(=O)O)c1ccc(Cl)cc1 + O (water)	-3.6
CN(C(=O)O)c1ccc(Cl)c(Cl)c1 + Cl (hydrogen chloride) -> CN(C(=O)O)c1ccc(Cl)cc1 + ClCl (chlorine)	27.2
CN(C(=O)O)c1ccc(Cl)cc1Cl + Cl (hydrogen chloride) -> CN(C(=O)O)c1ccc(Cl)cc1 + ClCl (chlorine)	28.4
COC(=O)N(C)c1ccc(Cl)cc1 + O (water) -> CN(C(=O)O)c1ccc(Cl)cc1 + CO (methanol)	4.3
O=C(O)N(CCl)c1ccc(Cl)cc1 + Cl (hydrogen chloride) -> CN(C(=O)O)c1ccc(Cl)cc1 + ClCl (chlorine)	29.6
CCCC1CCN(S(C)(=O)=O)C(=O)C1 -> CS(=O)(=O)N1CCC(C2CC2)CC1=O + [H][H] (hydrogen)	35.5
CS(=O)(=O)N1CCC(C2(Cl)CC2)CC1=O + Cl (hydrogen chloride) -> CS(=O)(=O)N1CCC(C2CC2)CC1=O + ClCl (chlorine)	30.0
CS(=O)(=O)N1CCC(Cl)(C2CC2)CC1=O + Cl (hydrogen chloride) -> CS(=O)(=O)N1CCC(C2CC2)CC1=O + ClCl (chlorine)	32.0
CC(C)C1CCN(S(C)(=O)=O)C(=O)C1 -> CS(=O)(=O)N1CCC(C2CC2)CC1=O + [H][H] (hydrogen)	36.2
C#CC1=CC1(Cl)c1ccc([N+](=O)[O-])cc1 + Cl (hydrogen chloride) -> C#CC1=CC1c1ccc([N+](=O)[O-])cc1 + ClCl (chlorine)	30.2
C#CC1(Cl)CC1c1ccc([N+](=O)[O-])cc1 -> C#CC1=CC1c1ccc([N+](=O)[O-])cc1 + Cl (hydrogen chloride)	31.0
C#CC1CC1c1ccc([N+](=O)[O-])cc1 -> C#CC1=CC1c1ccc([N+](=O)[O-])cc1 + [H][H] (hydrogen)	49.2
C#CC1C(O)C1c1ccc([N+](=O)[O-])cc1 -> C#CC1=CC1c1ccc([N+](=O)[O-])cc1 + O (water)	28.8
C#CC1=CC1c1ccc([N+](=O)[O-])cc1Cl + Cl (hydrogen chloride) -> C#CC1=CC1c1ccc([N+](=O)[O-])cc1 + ClCl (chlorine)	27.3
C#CC1=CC1c1ccc([N+](=O)[O-])c([N+](=O)[O-])c1 + O (water) -> C#CC1=CC1c1ccc([N+](=O)[O-])cc1 + O[N+](=O)[O-] (nitric acid)	19.5
C#CC1=CC1c1ccc([N+](=O)[O-])c(Cl)c1 + Cl (hydrogen chloride) -> C#CC1=CC1c1ccc([N+](=O)[O-])cc1 + ClCl (chlorine)	22.3
C#C (acetylene) + CC1=CC1c1ccc([N+](=O)[O-])cc1 -> C#CC1=CC1c1ccc([N+](=O)[O-])cc1 + C (methane)	-5.5
C#CCC(C=CCSC)=NC + O (water) -> C#CCC(=O)C=CCSC + CN (methylamine)	1.3
C#CCC(O)(C#N)C=CCSC -> C#CCC(=O)C=CCSC + C#N (hydrogen cyanide)	8.8
C#CCC(=O)CC(Cl)CSC -> C#CCC(=O)C=CCSC + Cl (hydrogen chloride)	13.6
C#CCC(O)C=CCSC -> C#CCC(=O)C=CCSC + [H][H] (hydrogen)	13.8
C=CCC(=O)C=CCSC -> C#CCC(=O)C=CCSC + [H][H] (hydrogen)	40.9
C#CCC(=O)C(Cl)CCSC -> C#CCC(=O)C=CCSC + Cl (hydrogen chloride)	11.8
C#CCC(O)(C=CCSC)OC -> C#CCC(=O)C=CCSC + CO (methanol)	8.1
C#CCC(=O)C(Br)CCSC -> C#CCC(=O)C=CCSC + Br (hydrogen bromide)	11.9
O=S(=O)(CCl)CCCCCS + Cl (hydrogen chloride) -> CS(=O)(=O)CCCCCS + ClCl (chlorine)	23.4
CCCS + CCCS(C)(=O)=O -> CS(=O)(=O)CCCCCS + C (methane)	-2.4
CS(=O)(=O)CC(Cl)CCCS + Cl (hydrogen chloride) -> CS(=O)(=O)CCCCCS + ClCl (chlorine)	30.1
CCCCCS(C)(=O)=O + CS (methanethiol) -> CS(=O)(=O)CCCCCS + C (methane)	-3.3
ON=Cc1nc2ccc(-c3ccccc3)cc2[nH]1 + O (water) -> O=Cc1nc2ccc(-c3ccccc3)cc2[nH]1 + NO (hydroxylamine)	14.1
OC(O)c1nc2ccc(-c3ccccc3)cc2[nH]1 -> O=Cc1nc2ccc(-c3ccccc3)cc2[nH]1 + O (water)	4.8
O=Cc1nc2ccc(-c3ccc([N+](=O)[O-])cc3)cc2[nH]1 + O (water) -> O=Cc1nc2ccc(-c3ccccc3)cc2[nH]1 + O[N+](=O)[O-] (nitric acid)	30.4
OCc1nc2ccc(-c3ccccc3)cc2[nH]1 -> O=Cc1nc2ccc(-c3ccccc3)cc2[nH]1 + [H][H] (hydrogen)	15.5
CN=Cc1nc2ccc(-c3ccccc3)cc2[nH]1 + O (water) -> O=Cc1nc2ccc(-c3ccccc3)cc2[nH]1 + CN (methylamine)	7.6
C=O (formaldehyde) + Cc1nc2ccc(-c3ccccc3)cc2[nH]1 -> O=Cc1nc2ccc(-c3ccccc3)cc2[nH]1 + C (methane)	-10.7
O=Cc1nc2ccc(-c3ccc(Cl)cc3)cc2[nH]1 + Cl (hydrogen chloride) -> O=Cc1nc2ccc(-c3ccccc3)cc2[nH]1 + ClCl (chlorine)	29.3
N#CC(O)c1nc2ccc(-c3ccccc3)cc2[nH]1 -> O=Cc1nc2ccc(-c3ccccc3)cc2[nH]1 + C#N (hydrogen cyanide)	9.4
NC(N)C(=O)O + OCc1ccccc1 (benzyl alcohol) -> NC(N)C(=O)OCc1ccccc1 + O (water)	-3.7
NC(N)C(=O)OCc1ccc(Cl)cc1 + Cl (hydrogen chloride) -> NC(N)C(=O)OCc1ccccc1 + ClCl (chlorine)	28.7
NC(N)C(=O)OC(Cl)c1ccccc1 + Cl (hydrogen chloride) -> NC(N)C(=O)OCc1ccccc1 + ClCl (chlorine)	28.9
CC(N)N + O=COCc1ccccc1 -> NC(N)C(=O)OCc1ccccc1 + C (methane)	-8.0
NC(N)C(=O)OCc1ccc([N+](=O)[O-])cc1 + O (water) -> NC(N)C(=O)OCc1ccccc1 + O[N+](=O)[O-] (nitric acid)	29.5
NC(N)(Cl)C(=O)OCc1ccccc1 + Cl (hydrogen chloride) -> NC(N)C(=O)OCc1ccccc1 + ClCl (chlorine)	33.9
CC(=O)OCc1ccccc1 + NCN -> NC(N)C(=O)OCc1ccccc1 + C (methane)	-4.3
NC(N)C(=O)OCc1ccccc1Cl + Cl (hydrogen chloride) -> NC(N)C(=O)OCc1ccccc1 + ClCl (chlorine)	29.0
C#CCC=CCNC(C)=O -> C#CCC#CCNC(C)=O + [H][H] (hydrogen)	43.1
C#CCC#CCN + CC(=O)O (acetic acid) -> C#CCC#CCNC(C)=O + O (water)	-4.5
C#CCC#CCNC(=O)CCl + Cl (hydrogen chloride) -> C#CCC#CCNC(C)=O + ClCl (chlorine)	26.8
C#CC(Cl)C#CCNC(C)=O + Cl (hydrogen chloride) -> C#CCC#CCNC(C)=O + ClCl (chlorine)	22.9
C=CCC#CCNC(C)=O -> C#CCC#CCNC(C)=O + [H][H] (hydrogen)	43.0
C#CC (propyne) + CC#CCNC(C)=O -> C#CCC#CCNC(C)=O + C (methane)	1.9
C#CCC#CCNC=O + CC (ethane) -> C#CCC#CCNC(C)=O + C (methane)	-8.9
CCC1CC(C(C)(C)C)CO1 -> C=CC1CC(C(C)(C)C)CO1 + [H][H] (hydrogen)	31.4
CC(C)(C)C1COC(CCO)C1 -> C=CC1CC(C(C)(C)C)CO1 + O (water)	11.6
C=CC1CC(C(C)(C)C)C(Cl)O1 + Cl (hydrogen chloride) -> C=CC1CC(C(C)(C)C)CO1 + ClCl (chlorine)	35.4
CC(Br)C1CC(C(C)(C)C)CO1 -> C=CC1CC(C(C)(C)C)CO1 + Br (hydrogen bromide)	21.0
CC(Cl)C1CC(C(C)(C)C)CO1 -> C=CC1CC(C(C)(C)C)CO1 + Cl (hydrogen chloride)	18.7
CC(O)C1CC(C(C)(C)C)CO1 -> C=CC1CC(C(C)(C)C)CO1 + O (water)	15.2
C=CC1CC(C(C)C)CO1 + CC (ethane) -> C=CC1CC(C(C)(C)C)CO1 + C (methane)	-3.5
CC(C)(C)C1COC(CCBr)C1 -> C=CC1CC(C(C)(C)C)CO1 + Br (hydrogen bromide)	18.2
CC(=O)NC[N+](=O)[O-] + CS(=O)(=O)CN -> CS(=O)(=O)C(N)C(=O)NC[N+](=O)[O-] + C (methane)	-6.7
CC(N)S(C)(=O)=O + O=CNC[N+](=O)[O-] -> CS(=O)(=O)C(N)C(=O)NC[N+](=O)[O-] + C (methane)	-10.2
CS(=O)(=O)C(N)C(=O)O + NC[N+](=O)[O-] -> CS(=O)(=O)C(N)C(=O)NC[N+](=O)[O-] + O (water)	-9.8
CS(=O)(=O)C(N)C(=O)NCN + 2 O (water) -> CS(=O)(=O)C(N)C(=O)NC[N+](=O)[O-] + 3 [H][H] (hydrogen)	105.3
CS(=O)(=O)C(N)C(=O)NC(Cl)[N+](=O)[O-] + Cl (hydrogen chloride) -> CS(=O)(=O)C(N)C(=O)NC[N+](=O)[O-] + ClCl (chlorine)	20.7
CS(=O)(=O)C(N)(Cl)C(=O)NC[N+](=O)[O-] + Cl (hydrogen chloride) -> CS(=O)(=O)C(N)C(=O)NC[N+](=O)[O-] + ClCl (chlorine)	25.1